Tautomeric equilibria, calculated (gas phase, 298.15 K, from a machine-learned potential, ±0.02 eV)

tautomer A	tautomer B	ΔH (A to B) (eV)	ΔG (A to B) (eV)
CP(C)c1cc(C2CO2)n[nH]1	CP(C)c1cc(C2CO2)[nH]n1	0.059	0.072
CP(C)c1cc(CC(=O)O)[nH]n1	CP(C)C1=NN=C(CC(=O)O)C1	0.781	0.756
CP(C)c1cc(CC(=O)O)[nH]n1	CP(C)C1=CC(=CC(=O)O)NN1	0.771	0.795
CP(C)c1cc(CC(=O)O)[nH]n1	CP(C)C1=NNC(=CC(=O)O)C1	0.560	0.566
CP(C)c1cc(CC(=O)O)[nH]n1	CP(C)c1cc(C=C(O)O)[nH]n1	0.899	0.886
CP(C)c1cc(CC(=O)O)n[nH]1	CP(C)C1=NN=C(C=C(O)O)C1	1.123	1.139
CP(C)c1cc(CC(=O)O)n[nH]1	CP(C)c1cc(C=C(O)O)n[nH]1	0.571	0.581
CP(C)c1cc(CC(=O)O)n[nH]1	CP(C)c1cc(CC(=O)O)[nH]n1	0.021	0.014
CP(C)c1cc(CC(=O)O)n[nH]1	CP(C)C1=CC(=CC(=O)O)NN1	0.792	0.808
CP(C)c1ccn[nH]1	CP(C)c1cc[nH]n1	0.047	0.050
CS(=O)(=O)c1cc(C#N)[nH]n1	CS(=O)(=O)c1cc(C#N)n[nH]1	-0.056	-0.054
CS(=O)(=O)c1cc(C(=O)O)n[nH]1	CS(=O)(=O)C1=CC(=C(O)O)N=N1	1.223	1.228
CS(=O)(=O)c1cc(C(=O)O)n[nH]1	CS(=O)(=O)C1=CC(C(=O)O)N=N1	1.406	1.380
CS(=O)(=O)c1cc(C(=O)O)n[nH]1	CS(=O)(=O)c1cc(C(=O)O)[nH]n1	-0.072	-0.076
CS(=O)(=O)c1cc(C(F)(F)F)n[nH]1	CS(=O)(=O)c1cc(C(F)(F)F)[nH]n1	0.073	0.071
CS(=O)(=O)c1cc(C(N)=O)[nH]n1	CS(=O)(=O)C1=CC(C(=N)O)N=N1	1.931	1.945
CS(=O)(=O)c1cc(C(N)=O)[nH]n1	CS(=O)(=O)c1cc(C(=N)O)[nH]n1	0.563	0.588
CS(=O)(=O)c1cc(C(N)=O)[nH]n1	CS(=O)(=O)c1cc(C(=N)O)n[nH]1	0.536	0.562
CS(=O)(=O)c1cc(C(N)=O)[nH]n1	CS(=O)(=O)C1=CC(C(N)=O)N=N1	1.331	1.337